# Conformers of O=C(N[C@@H]1CCCc2[nH]ccc2C1)c1ncccn1, computed (gas phase, atoms numbered as in the SMILES, hydrogens last, machine-learned potential, ±0.004 eV)

conformer,shape,relative energy (eV)
1,O1-C2-N3-C4 2°; C2-N3-C4-C5 -157°; O1-C2-C14-N15 -176°,0.000
2,O1-C2-N3-C4 0°; C2-N3-C4-C5 63°; O1-C2-C14-N15 -178°,0.059
3,O1-C2-N3-C4 4°; C2-N3-C4-C5 -154°; O1-C2-C14-N15 -174°,0.073
4,O1-C2-N3-C4 6°; C2-N3-C4-C5 -155°; O1-C2-C14-N15 -176°,0.084
5,O1-C2-N3-C4 2°; C2-N3-C4-C5 68°; O1-C2-C14-N15 -177°,0.117